Geometry (computed, gas phase, Å, at the energy minimum)

24
C10H9F3N2
N -0.0429 2.3809 2.1547
C 0.5913 -0.3948 0.1435
C -1.5818 0.6874 -0.4114
H 0.5093 -0.3643 2.2925
F -3.7338 1.5282 -0.7238
H 1.5412 -2.6066 2.5506
C -0.0539 1.7337 1.1953
C -0.1019 0.9483 -0.0653
F 2.3017 -4.0957 0.5876
H -1.9914 -0.0250 0.3039
C 0.9747 -1.1317 -0.9772
H -1.6188 0.2442 -1.4058
C 1.3717 -2.1823 1.5725
H 1.8597 -2.9693 -1.6883
C 1.7399 -2.8869 0.4428
C -2.4749 1.9024 -0.3881
H 1.5073 1.8441 -0.9405
H 0.0748 2.5317 -1.3532
C 1.5536 -2.3857 -0.8332
H -2.5128 2.4090 0.5751
N 0.5398 1.6535 -1.1669
F -2.0735 2.8193 -1.3169
C 0.7926 -0.9276 1.4139
H 0.8282 -0.7128 -1.9618

Structure: N#C[C@](N)(CC(F)F)c1ccc(F)cc1

21
C8H8F2N2S
H -1.7637 1.7475 0.4790
N 0.8493 -1.4087 1.0865
H -3.9454 -1.5807 -1.2537
C 0.4540 -0.1448 0.4841
C -1.0000 -0.2317 0.0896
H 0.8576 0.9280 -1.3410
F 3.4035 -0.4914 0.1536
H 2.8513 1.4146 0.0939
C -3.1900 0.3144 -0.4347
C 2.7415 0.5086 -0.5003
H 1.3004 -0.7868 -1.3777
H 1.8329 -1.4115 1.3198
H -4.0696 0.9342 -0.5061
C -1.9473 0.7535 0.0982
S -1.6156 -1.7000 -0.5588
F 3.3774 0.6933 -1.6828
N 0.7773 1.9056 2.1213
C 1.3104 0.1179 -0.7711
C 0.6118 1.0106 1.4069
C -3.1489 -0.9905 -0.8334
H 0.3131 -1.5822 1.9265

Structure: N#C[C@](N)(CC(F)F)c1cccs1

22
C7H11N3O
H -0.4409 -2.3714 -0.8501
N -0.9951 -1.5555 -0.6263
C 0.5760 -0.9302 1.0872
H -1.7647 0.4319 0.8368
H 2.2876 -1.9057 0.0617
N 1.6867 0.2025 -1.9726
H -0.3600 1.4916 0.6596
H -2.2223 3.1729 -1.8060
H -1.5037 -1.2588 -1.4514
O -2.0622 0.7063 -1.9999
H 1.9544 -2.5369 1.7411
H 2.3280 0.4208 0.9021
H -1.3602 3.2700 -0.3106
C -1.6536 1.3707 -1.0648
H 1.9960 -0.1566 2.6007
C -0.1308 -0.4778 -0.1757
C 1.8657 -0.3170 1.5420
C 1.8415 -1.7332 1.0306
C 0.8834 -0.0890 -1.1923
H -0.1360 -1.2074 1.8526
N -1.8079 2.7163 -1.0137
C -0.9820 0.7562 0.1490

Structure: N#C[C@](N)(CC(N)=O)C1CC1